**Computed isomers of C8H13ClO (gas phase, 298.15 K, machine-learned potential, ±0.2 kcal/mol)**

isomer,enthalpy above the lowest of these (kcal/mol)
C=C[C@@H](CC)OC/C=C/Cl,0.3
C=C[C@@H](CC)OC/C=C\Cl,0.0